Enthalpies of isomers, computed (gas phase, 298.15 K)

C8H10N2O3S (±0.6 kcal/mol)

isomer                                   ΔH relative to the lowest isomer listed (kcal/mol)
NC(=O)[C@@H](O)[C@@H]1C[C@H](O)c2csnc21  0.0
CC(=O)Nc1cc(S(C)(=O)=O)ccn1              5.8
CC(=O)Nc1ncccc1S(C)(=O)=O                7.4
O=C(Cc1cnns1)C1OCCCO1                    50.5
CC(=O)c1nocc1O[C@@H]1CCNS1               70.3
O=[N+]([O-])[C@@H]1CCCSc2oncc2C1         104.4

C11H14BrNO (±0.2 kcal/mol)

isomer                    ΔH relative to the lowest isomer listed (kcal/mol)
COc1ccc(CN(C)/C=C/Br)cc1  0.0
COc1ccc(CN(C)/C=C\Br)cc1  2.6

C9H16N6OS (±0.3 kcal/mol)

isomer                                       ΔH relative to the lowest isomer listed (kcal/mol)
C(C[C@@H]1CC[C@@H]2NCS[C@@H]2N1)Oc1nn[nH]n1  0.0
C(C[C@@H]1CC[C@H]2NCS[C@H]2N1)Oc1nn[nH]n1    1.8
C(C[C@@H]1CC[C@H]2NCS[C@@H]2N1)Oc1nn[nH]n1   2.8
C(C[C@@H]1CC[C@@H]2NCS[C@H]2N1)Oc1nn[nH]n1   6.6

C9H9NO2S (±0.2 kcal/mol)

isomer                    ΔH relative to the lowest isomer listed (kcal/mol)
NC(=O)CC(=O)/C=C/c1cccs1  0.0
NC(=O)CC(=O)/C=C\c1cccs1  4.7

C12H16 (±0.5 kcal/mol)

isomer                   ΔH relative to the lowest isomer listed (kcal/mol)
Cc1cccc2c1CC[C@@H](C)C2  0.0
CCC/C=C/c1cccc(C)c1      19.0
C=Cc1cccc(C(C)(C)C)c1    19.3
C=C[C@@H](C)CCc1ccccc1   23.5
C#CC[C@@H]1CCC=C1C1CCC1  79.7

C8H14FN3O2 (±0.6 kcal/mol)

isomer                                           ΔH relative to the lowest isomer listed (kcal/mol)
CO[C@@H](c1n[nH]c(F)n1)C(C)(C)CO                 0.0
NN[C@@]12[C@@H](CN[C@H]1CF)C[C@@H]2C(=O)O        9.0
NN[C@@H]1[C@@H]2C[C@H](F)CO[C@@H]2[C@@H]1C(N)=O  12.4

C6H5F3OS (±0.2 kcal/mol)

isomer                    ΔH relative to the lowest isomer listed (kcal/mol)
C=C/C=C(\S)C(=O)C(F)(F)F  0.0
C=C/C=C(/S)C(=O)C(F)(F)F  7.0

C10H10N8S2 (±0.3 kcal/mol)

isomer                                     ΔH relative to the lowest isomer listed (kcal/mol)
C(=C\N1CC[C@@H](/N=N/c2nnsn2)S1)/c1cccnn1  0.0
C(=C/N1CC[C@@H](/N=N/c2nnsn2)S1)/c1cccnn1  1.3